Geometry and vibrations (computed, isolated molecules, Å, at the energy minimum)

**CC(=O)CN(C)C(=O)CC=O, C7H11NO3**

22
C7H11NO3
H 0.613 1.254 1.692
H -1.056 -2.762 -0.699
O 1.686 -0.713 -0.488
H -0.823 2.077 -1.421
O -2.232 -1.965 -2.123
C -1.101 -0.406 0.747
C 3.134 0.511 0.963
H -1.860 0.661 -1.577
H 3.937 -0.052 0.499
H -0.145 0.527 -1.967
H -3.041 -0.426 -0.272
C -0.868 0.996 -1.298
C 1.831 0.211 0.277
H 0.889 2.131 0.184
C 0.674 1.149 0.610
H -2.719 -1.721 0.909
N -0.580 0.668 0.089
C -2.290 -1.108 0.118
C -1.821 -2.023 -0.991
H 3.046 0.221 2.011
O -0.625 -0.804 1.799
H 3.352 1.578 0.937

Frequencies (harmonic, cm-1): 40, 47, 70, 83, 98, 118, 138, 161, 232, 301, 323, 371, 406, 448, 469, 486, 596, 638, 717, 753, 822, 852, 879, 973, 1004, 1041, 1072, 1078, 1144, 1153, 1200, 1207, 1253, 1279, 1339, 1381, 1400, 1418, 1442, 1446, 1473, 1475, 1486, 1490, 1503, 1540, 1717, 1776, 1789, 2968, 3042, 3044, 3058, 3079, 3108, 3114, 3120, 3146, 3165, 3179
Zero-point energy: 111.7 kcal/mol
Entropy at 298.15 K (vibrations below 60 cm^-1 counted as 60): 467.9 J/(mol K)
Rotational constants (GHz): 1.877, 0.701, 0.670

**CC(=O)CN(C)C(=O)CCC#N, C8H12N2O2**

24
C8H12N2O2
H 0.924 0.298 2.109
C -0.012 2.077 -3.843
N 0.741 -0.567 0.227
N 0.001 2.098 -4.999
C -1.280 -0.510 3.463
O -1.763 -1.042 1.187
H -1.190 0.559 3.662
C 0.535 -0.610 1.653
H -2.296 -0.832 3.666
H 0.681 2.759 -1.994
C -0.015 2.018 -2.382
H -0.182 -2.299 -0.549
H 1.345 0.342 -2.274
H 1.467 -2.503 0.072
H -1.001 2.290 -2.013
C 0.364 0.625 -1.891
O 0.076 1.588 0.277
C -0.938 -0.754 2.022
C 0.370 0.598 -0.376
H 1.215 -1.702 -1.469
C 0.803 -1.836 -0.475
H -0.579 -1.023 4.122
H 1.080 -1.460 2.069
H -0.347 -0.113 -2.264

Frequencies (harmonic, cm-1): 34, 34, 64, 82, 102, 116, 122, 130, 165, 237, 294, 313, 350, 370, 394, 452, 486, 534, 580, 629, 647, 799, 820, 828, 856, 958, 976, 1023, 1041, 1077, 1078, 1146, 1155, 1194, 1209, 1225, 1291, 1325, 1342, 1380, 1390, 1402, 1445, 1453, 1471, 1474, 1479, 1484, 1489, 1506, 1539, 1720, 1788, 2298, 3041, 3044, 3055, 3057, 3092, 3100, 3114, 3115, 3122, 3140, 3159, 3167
Zero-point energy: 122.9 kcal/mol
Entropy at 298.15 K (vibrations below 60 cm^-1 counted as 60): 492.1 J/(mol K)
Rotational constants (GHz): 2.129, 0.416, 0.393

**CC(=O)CN(C)C(=O)CN(C)C, C8H16N2O2**

28
C8H16N2O2
H 0.714 1.327 2.230
H -1.767 -2.616 -0.471
H 0.310 -2.229 -1.584
C 0.375 0.814 1.324
H -0.329 -1.928 1.858
N -0.893 -0.744 -0.750
C -1.287 0.638 -0.983
C -0.108 1.602 -0.959
C 0.645 -1.575 2.199
C 1.123 -0.512 1.248
C 1.806 2.496 0.233
N 0.604 1.681 0.200
C -0.017 -1.216 -1.813
H 1.349 -2.401 2.217
C -2.071 -1.587 -0.653
H -2.697 -1.257 0.176
H 0.518 -1.168 3.202
H -0.522 -1.215 -2.789
H -2.011 0.926 -0.217
O 2.060 -0.668 0.501
H -1.762 0.775 -1.963
H -0.685 0.612 1.458
H 0.866 -0.584 -1.876
H 1.788 3.165 -0.620
H -2.676 -1.565 -1.572
O 0.150 2.282 -1.939
H 1.822 3.077 1.154
H 2.695 1.868 0.186

Frequencies (harmonic, cm-1): 48, 66, 84, 99, 108, 112, 123, 147, 190, 245, 262, 294, 310, 339, 386, 390, 413, 433, 457, 485, 573, 631, 734, 792, 816, 869, 886, 978, 998, 1028, 1067, 1070, 1072, 1122, 1149, 1156, 1183, 1209, 1211, 1265, 1303, 1307, 1320, 1377, 1382, 1398, 1435, 1446, 1462, 1474, 1474, 1482, 1487, 1490, 1497, 1502, 1506, 1510, 1518, 1537, 1726, 1789, 2956, 2967, 2993, 3026, 3042, 3044, 3058, 3067, 3092, 3108, 3114, 3115, 3118, 3139, 3163, 3175
Zero-point energy: 152.1 kcal/mol
Entropy at 298.15 K (vibrations below 60 cm^-1 counted as 60): 494.8 J/(mol K)
Rotational constants (GHz): 1.029, 0.954, 0.620

**CC(=O)CN(C)C(=O)COC(C)=O, C8H13NO4**

26
C8H13NO4
H 4.429 1.510 -1.756
H -0.730 -3.088 2.359
H -3.113 0.973 -0.387
C -1.699 -1.097 0.496
H 0.162 1.908 -1.616
C -2.121 1.274 -0.056
C 2.423 0.824 -1.994
C 0.112 0.226 -0.257
H 4.132 -0.144 -1.232
H 4.205 0.220 -2.972
H -1.204 -1.948 0.034
H -2.774 -1.199 0.332
O 1.645 0.472 -2.839
N -1.240 0.123 -0.117
C -1.578 -2.470 2.658
C -1.437 -1.128 1.998
H -2.484 -2.976 2.324
H -1.775 2.054 -0.727
O 2.049 1.503 -0.883
O -1.132 -0.125 2.600
O 0.858 -0.713 -0.050
H -2.189 1.672 0.958
C 3.900 0.592 -2.000
H 0.493 2.317 0.087
H -1.583 -2.358 3.738
C 0.651 1.582 -0.699

Frequencies (harmonic, cm-1): 30, 38, 64, 67, 69, 97, 106, 125, 130, 158, 243, 294, 310, 328, 352, 388, 444, 455, 506, 568, 593, 622, 637, 696, 819, 841, 855, 864, 975, 1010, 1023, 1052, 1071, 1077, 1117, 1148, 1164, 1208, 1230, 1275, 1317, 1339, 1378, 1388, 1402, 1410, 1444, 1453, 1472, 1474, 1481, 1484, 1488, 1488, 1504, 1539, 1742, 1788, 1812, 3040, 3043, 3054, 3067, 3074, 3111, 3114, 3119, 3135, 3144, 3156, 3166, 3183
Zero-point energy: 132.7 kcal/mol
Entropy at 298.15 K (vibrations below 60 cm^-1 counted as 60): 519.7 J/(mol K)
Rotational constants (GHz): 1.638, 0.410, 0.377

**CC(=O)CN(C)C(=O)Cc1ccc(C)cc1, C13H17NO2**

33
C13H17NO2
H 0.949 2.539 -4.139
C 2.062 -0.735 -0.055
C -2.456 -0.674 0.210
C -3.826 -2.759 0.585
N 2.033 0.716 -0.057
H 1.346 0.245 2.522
C 1.399 1.583 -2.284
H -1.251 1.080 -0.045
C 1.228 1.467 0.751
H -3.538 -3.807 0.660
H 2.691 2.474 -3.749
C -1.800 -2.164 1.961
H 3.051 -1.066 -0.367
H -0.078 -1.579 3.095
C 1.686 2.607 -3.346
C -1.406 0.179 0.534
O 1.039 2.653 0.514
H 1.646 3.596 -2.889
H -3.110 -0.420 -0.614
H -4.657 -2.596 1.272
C -0.749 -1.315 2.286
H 3.291 0.789 -1.702
H 2.911 2.357 -0.985
H 1.874 -1.118 0.941
C -0.541 -0.131 1.580
C 0.595 0.794 1.952
H 0.231 1.607 2.578
C -2.673 -1.854 0.918
H -4.188 -2.575 -0.424
C 2.497 1.385 -1.245
O 0.372 0.947 -2.242
H -1.939 -3.080 2.520
H 1.313 -1.145 -0.734

Frequencies (harmonic, cm-1): 19, 21, 32, 42, 51, 78, 109, 131, 132, 137, 166, 254, 291, 306, 324, 360, 370, 408, 413, 448, 459, 484, 508, 586, 636, 653, 692, 712, 785, 792, 820, 830, 853, 858, 866, 949, 969, 981, 987, 1011, 1034, 1042, 1065, 1076, 1132, 1145, 1152, 1199, 1209, 1209, 1220, 1245, 1257, 1300, 1329, 1344, 1358, 1382, 1402, 1417, 1438, 1445, 1449, 1474, 1478, 1485, 1489, 1497, 1498, 1503, 1535, 1556, 1623, 1666, 1710, 1788, 3037, 3038, 3042, 3052, 3056, 3104, 3104, 3110, 3112, 3115, 3127, 3159, 3166, 3166, 3174, 3178, 3194
Zero-point energy: 173.8 kcal/mol
Entropy at 298.15 K (vibrations below 60 cm^-1 counted as 60): 555.8 J/(mol K)
Rotational constants (GHz): 0.962, 0.314, 0.276

**CC(=O)CN(C)C(=O)Cc1ccco1, C10H13NO3**

27
C10H13NO3
H 1.888 -2.344 -0.227
C 1.749 0.606 1.150
H -0.588 0.951 -2.698
C -0.076 0.764 -1.755
H -4.546 0.045 0.189
H -0.179 1.637 -1.108
H 2.919 2.137 2.324
O 3.565 -0.184 0.115
H 0.720 0.738 1.440
N -0.647 -0.413 -1.129
H 0.977 0.613 -1.960
C -2.424 0.193 0.480
H 5.012 1.032 0.959
C 3.960 0.818 0.950
C -3.808 -0.109 0.977
C 2.213 -0.299 0.254
H -4.040 0.509 1.838
C 0.057 -1.343 -0.422
H -2.459 -1.414 -0.929
C 1.567 -1.361 -0.565
O -1.633 0.865 1.102
H -2.559 0.196 -1.648
C 2.896 1.337 1.605
H 1.865 -1.254 -1.610
C -2.065 -0.401 -0.877
O -0.516 -2.160 0.283
H -3.847 -1.161 1.260

Frequencies (harmonic, cm-1): 28, 38, 58, 72, 86, 125, 130, 142, 159, 225, 283, 316, 324, 363, 416, 449, 480, 572, 610, 629, 641, 649, 745, 781, 812, 822, 843, 862, 889, 901, 958, 970, 984, 1034, 1038, 1076, 1104, 1145, 1152, 1164, 1203, 1211, 1225, 1255, 1272, 1332, 1354, 1383, 1402, 1425, 1444, 1449, 1474, 1482, 1486, 1494, 1498, 1537, 1551, 1642, 1718, 1788, 3038, 3043, 3051, 3052, 3102, 3109, 3112, 3116, 3166, 3173, 3251, 3265, 3292
Zero-point energy: 137.9 kcal/mol
Entropy at 298.15 K (vibrations below 60 cm^-1 counted as 60): 503.1 J/(mol K)
Rotational constants (GHz): 1.349, 0.422, 0.384